## Enthalpies of isomers (computed, gas phase, 298.15 K, from a machine-learned potential, ±0.3 kcal/mol)

### C14H21NOSi

isomer	ΔH relative to the lowest isomer listed (kcal/mol)
C=C[C@@H](N/C=C/[Si](C)(C)C)Oc1ccccc1	0.0
C=C[C@@H](N/C=C\[Si](C)(C)C)Oc1ccccc1	1.1

### C7H10BrClN6O4

isomer	ΔH relative to the lowest isomer listed (kcal/mol)
NNC[C@@](CBr)(OC(=O)c1nnno1)[C@@H](Cl)/C=N/O	0.0
NNC[C@@](CBr)(OC(=O)c1nnno1)[C@H](Cl)/C=N/O	1.0
NNC[C@@](CBr)(OC(=O)c1nnno1)[C@@H](Cl)/C=N\O	1.8
NNC[C@@](CBr)(OC(=O)c1nnno1)[C@H](Cl)/C=N\O	1.9

### C11H16N4S

isomer	ΔH relative to the lowest isomer listed (kcal/mol)
N[C@@H]1CC[C@@H]2CC[C@@H]2[C@H]1Sc1nccnn1	0.0
N[C@@H]1CC[C@@H]2CC[C@@H]2[C@@H]1Sc1nccnn1	1.4
N[C@@H]1CC[C@@H]2CC[C@H]2[C@@H]1Sc1nccnn1	5.6
N[C@@H]1CC[C@@H]2CC[C@H]2[C@H]1Sc1nccnn1	7.2